Calculated conformers (gas phase, atoms numbered as in the SMILES, hydrogens last, ±0.004 eV):

CC(=O)Oc1ccncc1C(N)=O

| conformer | shape | relative energy (eV) |
| --- | --- | --- |
| 1 | C1-C2-O4-C5 166°; C2-O4-C5-C6 130°; C9-C10-C11-N12 -39°; C10-C11-N12-H20 -24° | 0.000 |
| 2 | C1-C2-O4-C5 177°; C2-O4-C5-C6 -96°; C9-C10-C11-N12 133°; C10-C11-N12-H20 -171°; hydrogen bond N12-H···O3 2.16 Å | 0.047 |
| 3 | C1-C2-O4-C5 -166°; C2-O4-C5-C6 -99°; C9-C10-C11-N12 -30°; C10-C11-N12-H20 -175° | 0.059 |
| 4 | C1-C2-O4-C5 -6°; C2-O4-C5-C6 99°; C9-C10-C11-N12 164°; C10-C11-N12-H20 -10° | 0.162 |

CC(=O)Oc1ccncc1CO

| conformer | shape | relative energy (eV) |
| --- | --- | --- |
| 1 | C1-C2-O4-C5 -179°; C2-O4-C5-C6 116°; C9-C10-C11-O12 -77°; C10-C11-O12-H21 -58°; hydrogen bond O12-H···O3 2.04 Å | 0.000 |
| 2 | C1-C2-O4-C5 180°; C2-O4-C5-C6 115°; C9-C10-C11-O12 -77°; C10-C11-O12-H21 -58°; hydrogen bond O12-H···O3 2.05 Å | 0.003 |
| 3 | C1-C2-O4-C5 169°; C2-O4-C5-C6 128°; C9-C10-C11-O12 138°; C10-C11-O12-H21 -59° | 0.071 |
| 4 | C1-C2-O4-C5 -180°; C2-O4-C5-C6 116°; C9-C10-C11-O12 26°; C10-C11-O12-H21 -167° | 0.130 |
| 5 | C1-C2-O4-C5 -177°; C2-O4-C5-C6 54°; C9-C10-C11-O12 -1°; C10-C11-O12-H21 -179° | 0.148 |

CC(=O)Oc1ccncc1N(C)C

| conformer | shape | relative energy (eV) |
| --- | --- | --- |
| 1 | C1-C2-O4-C5 170°; C2-O4-C5-C6 104°; C9-C10-N11-C12 -16° | 0.000 |
| 2 | C1-C2-O4-C5 -166°; C2-O4-C5-C6 -120°; C9-C10-N11-C12 -67° | 0.042 |
| 3 | C1-C2-O4-C5 -175°; C2-O4-C5-C6 62°; C9-C10-N11-C12 -117° | 0.049 |
| 4 | C1-C2-O4-C5 -18°; C2-O4-C5-C6 114°; C9-C10-N11-C12 -11° | 0.085 |

CC(=O)Oc1ccncc1S(C)(=O)=O

| conformer | shape | relative energy (eV) |
| --- | --- | --- |
| 1 | C1-C2-O4-C5 169°; C2-O4-C5-C6 119°; C9-C10-S11-C12 -82° | 0.000 |
| 2 | C1-C2-O4-C5 167°; C2-O4-C5-C6 82°; C9-C10-S11-C12 110° | 0.034 |
| 3 | C1-C2-O4-C5 -3°; C2-O4-C5-C6 90°; C9-C10-S11-C12 118° | 0.172 |
| 4 | C1-C2-O4-C5 169°; C2-O4-C5-C6 82°; C9-C10-S11-C12 -16° | 0.182 |

CC(=O)Oc1cnccc1Br

| conformer | shape | relative energy (eV) |
| --- | --- | --- |
| 1 | C1-C2-O4-C5 175°; C2-O4-C5-C6 103° | 0.000 |
| 2 | C1-C2-O4-C5 -3°; C2-O4-C5-C6 99° | 0.190 |

CC(=O)Oc1cnccc1C(F)(F)F

| conformer | shape | relative energy (eV) |
| --- | --- | --- |
| 1 | C1-C2-O4-C5 177°; C2-O4-C5-C6 78°; C9-C10-C11-F12 -125° | 0.000 |
| 2 | C1-C2-O4-C5 4°; C2-O4-C5-C6 82°; C9-C10-C11-F12 -4° | 0.214 |